# Electron affinities of radicals, computed (gas phase, 298.15 K, from a machine-learned potential, ±2 kJ/mol)

radical                        anion                           electron affinity (kJ/mol)
FC(F)C(NC1CCC[N]CC1)C1CCOCOC1  FC(F)C(NC1CCC[N-]CC1)C1CCOCOC1  96.1
FC(F)C([N]C1CCCNCC1)C1CCOCOC1  FC(F)C([N-]C1CCCNCC1)C1CCOCOC1  158.7
COC(=O)[CH]C(O)COC(C)=O        COC(=O)[CH-]C(O)COC(C)=O        211.6
[CH2]C(=O)OCC(O)CC(=O)OC       [CH2-]C(=O)OCC(O)CC(=O)OC       225.5
O=C([CH]Br)C=CCF               O=C(C=CCF)[CH-]Br               237.9
COC(=O)CC([O])COC(C)=O         COC(=O)CC([O-])COC(C)=O         243.7
CP(C)OC1=N[N]C=N1              CP(C)Oc1nc[n-]n1                303.3